# Tautomers, calculated (gas phase, 298.15 K, from a machine-learned potential, ±0.5 kcal/mol)

tautomer A,tautomer B,ΔH (A to B) (kcal/mol),ΔG (A to B) (kcal/mol),B at equilibrium (%)
Cc1ccc(CC(Br)N=O)cc1,Cc1ccc(CC(Br)=NO)cc1,-17.3,-16.8,>99
CC(=O)NC1(S)CCOC(C)C1N,C=C(O)NC1(S)CCOC(C)C1N,25.6,25.8,<1
CC(=O)NC1(S)CCOC(C)C1N,CC(O)=NC1(S)CCOC(C)C1N,14.2,14.8,<1
CC(=O)CC(=O)C=CC(F)F,C=C(O)C=C(O)C=CC(F)F,13.8,14.7,<1
CC(=O)CC(=O)C=CC(F)F,CC(=O)C=C(O)C=CC(F)F,-5.4,-5.0,>99
CC(=O)CC(=O)C=CC(F)F,C=C(O)CC(=O)C=CC(F)F,11.4,12.0,<1
CC(=O)CC(=O)C=CC(F)F,CC(O)=CC(=O)C=CC(F)F,-4.4,-3.6,>99